## Proton affinities, computed (gas phase, 298.15 K, ±0.5 kcal/mol)

### CN=CC=CC(C)(C)C

ion formed           atom  proton affinity (kcal/mol)
C[NH+]=CC=CC(C)(C)C  N     231.3

### C=CCOC(=O)C(N)CO

ion formed             atom  proton affinity (kcal/mol)
C=CCOC(=O)C([NH3+])CO  N     222.3
C=CCOC(=[OH+])C(N)CO   O     213.2

### CC(=O)NCOC(=O)C=Cc1ccc(Cl)cc1

ion formed                         atom  proton affinity (kcal/mol)
CC(=O)NCOC(=[OH+])C=Cc1ccc(Cl)cc1  O     220.1
CC(=[OH+])NCOC(=O)C=Cc1ccc(Cl)cc1  O     219.6